Electron affinities of radicals (calculated, gas phase, 298.15 K, from a machine-learned potential, ±2 kJ/mol):

radical	anion	electron affinity (kJ/mol)
COC(=O)C1(N[O])CC1	COC(=O)C1(N[O-])CC1	62
COC(=O)C1([N]O)CC1	COC(=O)C1([N-]O)CC1	77
COC(=O)[C]1CC1N	COC(=O)[C-]1CC1N	171